Computed bond lengths and angles (isolated molecules, atoms numbered as in the SMILES, hydrogens last)

O=C(Nc1ccccc1)[C@@H](CN1CCCCC1)c1cnoc1

bond	length (Å)
O1=C2	1.217
C2-N3	1.360
N3-C4	1.404
C4:C5	1.396
C5:C6	1.392
C6:C7	1.389
C7:C8	1.392
C8:C9	1.386
C2-C10	1.538
C10-C11	1.543
C11-N12	1.462
N12-C13	1.463
C13-C14	1.519
C14-C15	1.523
C15-C16	1.523
C16-C17	1.519
C10-C18	1.493
C18:C19	1.425
C19:N20	1.305
N20:O21	1.394
O21:C22	1.341
C9:C4	1.398
C17-N12	1.464
C22:C18	1.354
N3-H23	1.020
C5-H24	1.076
C6-H25	1.081
C7-H26	1.080
C8-H27	1.081
C9-H28	1.083
C10-H29	1.093
C11-H30	1.098
C11-H31	1.092
C13-H32	1.090
C13-H33	1.103
C14-H34	1.090
C14-H35	1.093
C15-H36	1.094
C15-H37	1.090
C16-H38	1.093
C16-H39	1.090
C17-H40	1.102
C17-H41	1.090
C19-H42	1.077
C22-H43	1.076

angle	value (degrees)
O1-C2-N3	125.2
O1-C2-C10	121.8
N3-C2-C10	113.0
C2-N3-C4	128.3
N3-C4-C5	123.8
N3-C4-C9	116.6
C5-C4-C9	119.6
C4-C5-C6	119.2
C5-C6-C7	121.3
C6-C7-C8	119.2
C7-C8-C9	120.2
C8-C9-C4	120.5
C2-C10-C11	113.0
C2-C10-C18	110.7

CC[C@H]1C=C[C@@H](COC)C=C1

bond	length (Å)
C1-C2	1.521
C2-C3	1.541
C3-C4	1.499
C4=C5	1.333
C5-C6	1.499
C6-C7	1.525
C7-O8	1.409
O8-C9	1.408
C6-C10	1.500
C10=C11	1.333
C11-C3	1.499
C1-H12	1.090
C1-H13	1.089
C1-H14	1.090
C2-H15	1.093
C2-H16	1.092
C3-H17	1.097
C4-H18	1.085
C5-H19	1.084
C6-H20	1.096
C7-H21	1.098
C7-H22	1.098
C9-H23	1.094
C9-H24	1.094
C9-H25	1.086
C10-H26	1.082
C11-H27	1.085

angle	value (degrees)
C1-C2-C3	113.7
C2-C3-C4	111.4
C2-C3-C11	111.5
C4-C3-C11	111.7
C3-C4-C5	124.2
C4-C5-C6	123.8
C5-C6-C7	109.8
C5-C6-C10	112.2
C7-C6-C10	110.9
C6-C7-O8	108.7
C7-O8-C9	111.5
C6-C10-C11	123.5
C10-C11-C3	124.4

CC[C@H]1C=C[C@H](COC)C=C1

bond	length (Å)
C1-C2	1.521
C2-C3	1.540
C3-C4	1.499
C4=C5	1.333
C5-C6	1.499
C6-C7	1.524
C7-O8	1.409
O8-C9	1.408
C6-C10	1.499
C10=C11	1.333
C11-C3	1.499
C1-H12	1.089
C1-H13	1.089
C1-H14	1.090
C2-H15	1.093
C2-H16	1.093
C3-H17	1.097
C4-H18	1.085
C5-H19	1.082
C6-H20	1.097
C7-H21	1.098
C7-H22	1.097
C9-H23	1.095
C9-H24	1.094
C9-H25	1.086
C10-H26	1.084
C11-H27	1.085

angle	value (degrees)
C1-C2-C3	113.6
C2-C3-C4	111.5
C2-C3-C11	111.2
C4-C3-C11	111.7
C3-C4-C5	124.4
C4-C5-C6	123.6
C5-C6-C7	110.9
C5-C6-C10	112.2
C7-C6-C10	109.9
C6-C7-O8	108.8
C7-O8-C9	111.5
C6-C10-C11	123.8
C10-C11-C3	124.2

CP(C)C(=O)CC(=O)B(O)O

bond	length (Å)
C1-P2	1.841
P2-C3	1.826
P2-C4	1.843
C4=O5	1.221
C4-C6	1.517
C6-C7	1.530
C7=O8	1.219
C7-B9	1.626
B9-O10	1.343
B9-O11	1.350
C1-H12	1.089
C1-H13	1.089
C1-H14	1.088
C3-H15	1.089
C3-H16	1.089
C3-H17	1.087
C6-H18	1.088
C6-H19	1.094
O10-H20	0.970
O11-H21	0.962

angle	value (degrees)
C1-P2-C3	101.5
C1-P2-C4	99.8
C3-P2-C4	98.7
P2-C4-O5	121.2
P2-C4-C6	117.6
O5-C4-C6	120.9
C4-C6-C7	113.0
C6-C7-O8	118.6
C6-C7-B9	123.2
O8-C7-B9	118.0
C7-B9-O10	124.1
C7-B9-O11	115.4
O10-B9-O11	120.5

C[S@@](=O)[C@H](O)C(=O)CB(O)O

bond	length (Å)
C1-S2	1.789
S2=O3	1.484
S2-C4	1.866
C4-O5	1.379
C4-C6	1.522
C6=O7	1.217
C6-C8	1.486
C8-B9	1.598
B9-O10	1.356
B9-O11	1.353
C1-H12	1.086
C1-H13	1.089
C1-H14	1.087
C4-H15	1.094
O5-H16	0.971
C8-H17	1.094
C8-H18	1.088
O10-H19	0.960
O11-H20	0.963

angle	value (degrees)
C1-S2-O3	107.5
C1-S2-C4	95.7
O3-S2-C4	105.8
S2-C4-O5	113.9
S2-C4-C6	103.9
O5-C4-C6	110.8
C4-C6-O7	117.3
C4-C6-C8	119.5
O7-C6-C8	123.1
C6-C8-B9	111.2
C8-B9-O10	117.0
C8-B9-O11	122.2
O10-B9-O11	120.7